Conformers, computed (gas phase, atoms numbered as in the SMILES, hydrogens last, from a machine-learned potential, ±0.4 kJ/mol)

C[C@@]12CN[C@@H]1[C@H](O)C[C@@H](F)C[C@@](S)(Br)C2:

{"conformer": "1", "shape": "C5-C6-O7-H24 53°; C11-C12-S13-H30 59°; hydrogen bond O7-H···N4 2.25 Å", "energy_above_the_lowest_kj_per_mol": 0.00}
{"conformer": "2", "shape": "C5-C6-O7-H24 51°; C11-C12-S13-H30 -73°; hydrogen bond O7-H···N4 2.22 Å", "energy_above_the_lowest_kj_per_mol": 3.15}
{"conformer": "3", "shape": "C5-C6-O7-H24 52°; C11-C12-S13-H30 179°; hydrogen bond O7-H···N4 2.24 Å", "energy_above_the_lowest_kj_per_mol": 3.47}
{"conformer": "4", "shape": "C5-C6-O7-H24 45°; C11-C12-S13-H30 58°; hydrogen bond O7-H···N4 2.03 Å", "energy_above_the_lowest_kj_per_mol": 9.70}

C[C@@]12CNC[C@@H]1C[C@@H](B(O)O)C[C@H]2CCCc1nnn[nH]1:

{"conformer": "1", "shape": "C7-C8-B9-O10 -178°; C8-B9-O10-H34 -179°; C8-B9-O11-H35 0°; C12-C13-C14-C15 -68°; C13-C14-C15-C16 -54°; C1 on C2 axial; C3 on C2 equatorial; C5 on C6 axial; B9 on C8 equatorial; C14 on C13 equatorial; hydrogen bond N21-H···N4 1.87 Å", "energy_above_the_lowest_kj_per_mol": 0.00}
{"conformer": "2", "shape": "C7-C8-B9-O10 170°; C8-B9-O10-H34 179°; C8-B9-O11-H35 1°; C12-C13-C14-C15 -63°; C13-C14-C15-C16 -58°; C1 on C2 axial; C3 on C2 equatorial; C5 on C6 axial; B9 on C8 equatorial; C14 on C13 equatorial", "energy_above_the_lowest_kj_per_mol": 39.14}
{"conformer": "3", "shape": "C7-C8-B9-O10 -157°; C8-B9-O10-H34 4°; C8-B9-O11-H35 178°; C12-C13-C14-C15 -78°; C13-C14-C15-C16 178°; C1 on C2 axial; C3 on C2 equatorial; C5 on C6 axial; B9 on C8 equatorial; C14 on C13 equatorial", "energy_above_the_lowest_kj_per_mol": 43.67}
{"conformer": "4", "shape": "C7-C8-B9-O10 151°; C8-B9-O10-H34 -3°; C8-B9-O11-H35 -177°; C12-C13-C14-C15 -175°; C13-C14-C15-C16 172°", "energy_above_the_lowest_kj_per_mol": 55.32}
{"conformer": "5", "shape": "C7-C8-B9-O10 -7°; C8-B9-O10-H34 -176°; C8-B9-O11-H35 171°; C12-C13-C14-C15 -57°; C13-C14-C15-C16 171°; C1 on C2 equatorial; C3 on C2 axial; C5 on C6 equatorial; B9 on C8 axial; C14 on C13 axial", "energy_above_the_lowest_kj_per_mol": 57.83}